**Tautomers (computed, isolated molecules, 298.15 K, ±0.5 kcal/mol)**

tautomer A	tautomer B	ΔH (A to B) (kcal/mol)	ΔG (A to B) (kcal/mol)	B at equilibrium (%)
COC(=O)C1=C(S(C)(=O)=O)C=CCC1=S	COC(=O)c1c(S)cccc1S(C)(=O)=O	-27.6	-27.3	>99
COC(=O)C1C(=S)C=CC=C1S(C)(=O)=O	COC(=O)c1c(S)cccc1S(C)(=O)=O	-25.7	-25.5	>99
O=C(O)C=C1CC(=O)C=CO1	O=C(O)Cc1cc(=O)cco1	-9.5	-9.3	>99
O=c1ccoc(C=C(O)O)c1	O=C(O)Cc1cc(=O)cco1	-16.1	-16.6	>99
O=C(O)C=C1C=C(O)C=CO1	O=C(O)Cc1cc(=O)cco1	-8.2	-8.8	>99
CC(=O)OC=C(O)CC=Cc1ccccc1	CC(=O)OCC(=O)C=CCc1ccccc1	-8.8	-8.2	>99
CC(=O)OCC(O)=CC=Cc1ccccc1	CC(=O)OCC(=O)C=CCc1ccccc1	-3.5	-3.7	>99
CC(=O)OC=C(O)C=CCc1ccccc1	CC(=O)OCC(=O)C=CCc1ccccc1	-7.4	-7.0	>99
C=C(O)OC=C(O)C=CCc1ccccc1	CC(=O)OCC(=O)C=CCc1ccccc1	-33.6	-33.8	>99
CSCNC(=O)OCC(=N)O	CSCNC(=O)OCC(N)=O	-11.5	-11.9	>99
CSCN=C(O)OC=C(N)O	CSCNC(=O)OCC(N)=O	-43.3	-42.9	>99
CSCNC(=O)OC=C(N)O	CSCNC(=O)OCC(N)=O	-24.4	-24.0	>99
CSCN=C(O)OCC(N)=O	CSCNC(=O)OCC(N)=O	-17.6	-17.1	>99
C#Cc1ccc2[nH]c(OC)nc2c1	C#Cc1ccc2nc(OC)[nH]c2c1	-0.2	-0.2	56
C=C(O)NC(C)(C)CN(C)C	CC(=O)NC(C)(C)CN(C)C	-26.0	-26.7	>99
CC(O)=NC(C)(C)CN(C)C	CC(=O)NC(C)(C)CN(C)C	-14.0	-15.2	>99